Enthalpies of isomers of C19H21N3OS (calculated, gas phase, 298.15 K, ±1 kcal/mol):

isomer                                                   ΔH relative to the lowest isomer listed (kcal/mol)
Nc1nccc2ccc3c(c12)[C@@H](/N=C/[C@@H]1CCCCS1)C[C@H]3C=O   0.0
O=C(N[C@@H]1CCCCS[C@@H](C#Cc2ccccc2)N1)c1cc[nH]c1        37.6
C=C[C@@H]1N[C@@]2(C=O)[C@@H]1CCN[C@]2(C)Sc1ccnc2ccccc12  41.7
C(=C/[C@@H]1ON[C@H]2CCS[C@H]21)/c1cnc2nc3c(cc2c1)CCCC3   42.2
CC(C)[C@@]1([C@@H](C)c2cccc(Oc3ncns3)c2)Cc2cc[nH]c21     46.8
C#C[C@@H]1C[C@](S)(Cc2ccnc3cnncc23)C[C@H]1OC1CCC1        90.1